Conformers (calculated, gas phase, atoms numbered as in the SMILES, hydrogens last, ±0.4 kJ/mol)

**CNc1ccccc1NC(=O)N[C@]1(CCO)CC[C@@H]([N+](=O)[O-])OC1**

conformer	shape	relative energy (kJ/mol)
1	C1-N2-C3-C4 20°; C7-C8-N9-C10 -93°; C8-N9-C10-O11 -164°; N9-C10-N12-C13 -171°; C10-N12-C13-C14 58°; N12 on C13 equatorial; C14 on C13 axial; N20 on C19 equatorial	0.0
2	C1-N2-C3-C4 -109°; C7-C8-N9-C10 70°; C8-N9-C10-O11 161°; N9-C10-N12-C13 179°; C10-N12-C13-C14 180°; N12 on C13 equatorial; C14 on C13 axial; N20 on C19 equatorial; hydrogen bond N12-H···O16 1.94 Å	3.4
3	C1-N2-C3-C4 -2°; C7-C8-N9-C10 22°; C8-N9-C10-O11 8°; N9-C10-N12-C13 170°; C10-N12-C13-C14 68°	8.5
4	C1-N2-C3-C4 6°; C7-C8-N9-C10 -30°; C8-N9-C10-O11 -8°; N9-C10-N12-C13 -171°; C10-N12-C13-C14 61°; N12 on C13 equatorial; C14 on C13 axial; N20 on C19 equatorial	9.3
5	C1-N2-C3-C4 -6°; C7-C8-N9-C10 26°; C8-N9-C10-O11 6°; N9-C10-N12-C13 -174°; C10-N12-C13-C14 83°; N12 on C13 equatorial; C14 on C13 axial; N20 on C19 equatorial; hydrogen bond O16-H···O11 1.87 Å	11.2

**C[S@](=O)/C=C/OCB(O)O**

conformer	shape	relative energy (kJ/mol)
1	C1-S2-C4-C5 -130°; C4-C5-O6-C7 1°; C5-O6-C7-B8 179°; O6-C7-B8-O9 179°; C7-B8-O9-H18 179°	0.0
2	C1-S2-C4-C5 -130°; C4-C5-O6-C7 -2°; C5-O6-C7-B8 77°; O6-C7-B8-O9 -169°; C7-B8-O9-H18 -177°	6.7
3	C1-S2-C4-C5 -130°; C4-C5-O6-C7 173°; C5-O6-C7-B8 -84°; O6-C7-B8-O9 177°; C7-B8-O9-H18 179°	14.4
4	C1-S2-C4-C5 -126°; C4-C5-O6-C7 0°; C5-O6-C7-B8 -72°; O6-C7-B8-O9 -19°; C7-B8-O9-H18 -178°	24.7
5	C1-S2-C4-C5 -131°; C4-C5-O6-C7 176°; C5-O6-C7-B8 -70°; O6-C7-B8-O9 9°; C7-B8-O9-H18 180°	33.0

19
C[S@](=O)/C=C/OCB(O)O conformer 1, 0.0 kJ/mol
C 2.2772 2.1737 -1.8265
S 0.7562 1.4780 -2.4835
O -0.1240 2.6353 -2.7641
C 0.2222 0.7265 -0.9831
C -0.1363 -0.5610 -1.0460
O -0.6145 -1.3278 -0.0542
C -0.7826 -0.7001 1.2245
B -1.3846 -1.7729 2.2179
O -1.6044 -1.3918 3.5001
O -1.6757 -3.0326 1.8101
H 2.0225 2.8412 -1.0054
H 2.7407 2.7366 -2.6327
H 2.9321 1.3708 -1.4953
H 0.1386 1.3541 -0.1071
H -0.0544 -1.1165 -1.9711
H -1.4481 0.1620 1.1260
H 0.1813 -0.3242 1.5790
H -1.9779 -2.0981 4.0312
H -1.4684 -3.1533 0.8800

19
C[S@](=O)/C=C/OCB(O)O conformer 2, 6.7 kJ/mol
C 0.3449 -1.8118 2.7314
S 1.4693 -0.6401 1.9628
O 1.3879 0.5906 2.7825
C 0.5269 -0.3925 0.4961
C 1.1837 -0.5001 -0.6667
O 0.7089 -0.3083 -1.9054
C -0.6870 0.0242 -2.0049
B -0.9938 1.5347 -1.6283
O -2.2952 1.8790 -1.4626
O -0.0217 2.4730 -1.5196
H 0.2694 -2.7030 2.1121
H -0.6239 -1.3305 2.8525
H 0.7619 -2.0569 3.7050
H -0.5044 -0.0853 0.6094
H 2.2307 -0.7748 -0.6864
H -1.2780 -0.6822 -1.4185
H -0.9375 -0.1428 -3.0522
H -2.4021 2.8145 -1.2760
H 0.8600 2.1125 -1.6313

19
C[S@](=O)/C=C/OCB(O)O conformer 3, 14.4 kJ/mol
C 0.1257 0.9450 3.7097
S 1.0865 0.1864 2.3948
O 2.3911 0.8874 2.3954
C 0.1252 0.8073 1.0614
C -0.2918 -0.0673 0.1416
O -1.0041 0.3039 -0.9351
C -1.2344 -0.7381 -1.9052
B -0.0129 -0.9032 -2.9016
O -0.0895 -1.8906 -3.8278
O 1.0736 -0.0937 -2.8502
H -0.8865 0.5465 3.6963
H 0.6220 0.6995 4.6452
H 0.1271 2.0229 3.5590
H -0.0403 1.8745 0.9843
H -0.0747 -1.1275 0.2389
H -2.1304 -0.4398 -2.4479
H -1.4762 -1.6730 -1.3939
H 0.6811 -1.9165 -4.3991
H 1.0085 0.5764 -2.1659

19
C[S@](=O)/C=C/OCB(O)O conformer 4, 24.7 kJ/mol
C 0.4981 -0.3467 -2.8530
S 0.1328 -1.8386 -1.9181
O -1.1470 -2.3455 -2.4666
C -0.1904 -1.0423 -0.3863
C 0.5031 -1.4667 0.6797
O 0.4103 -1.0441 1.9424
C -0.5403 -0.0027 2.1848
B -0.1165 1.4111 1.6090
O 1.1903 1.6261 1.3067
O -1.1156 2.3324 1.5058
H 1.3757 0.1376 -2.4298
H 0.6856 -0.6531 -3.8791
H -0.3729 0.3052 -2.8127
H -0.9779 -0.3002 -0.3703
H 1.2480 -2.2454 0.5782
H -0.6094 0.0649 3.2707
H -1.5263 -0.3051 1.8243
H 1.4018 2.5026 0.9839
H -0.8493 3.2105 1.2305

**C[S@](=O)/C=C\OCB(O)O**

conformer	shape	relative energy (kJ/mol)
1	C1-S2-C4-C5 69°; C4-C5-O6-C7 148°; C5-O6-C7-B8 -87°; O6-C7-B8-O9 -5°; C7-B8-O9-H18 -2°; hydrogen bond O9-H···O3 1.75 Å	0.0
2	C1-S2-C4-C5 69°; C4-C5-O6-C7 148°; C5-O6-C7-B8 -87°; O6-C7-B8-O9 -5°; C7-B8-O9-H18 -3°; hydrogen bond O9-H···O3 1.77 Å	16.6
3	C1-S2-C4-C5 -118°; C4-C5-O6-C7 7°; C5-O6-C7-B8 -81°; O6-C7-B8-O9 -179°; C7-B8-O9-H18 179°	30.0

19
C[S@](=O)/C=C\OCB(O)O conformer 1, 0.0 kJ/mol
C -1.2720 -1.1166 -2.3715
S -0.9182 0.6289 -2.1459
O 0.5589 0.7275 -1.9514
C -1.7046 0.8674 -0.5788
C -1.2383 0.3302 0.5560
O -0.2993 -0.6201 0.5638
C 0.5916 -0.5973 1.6989
B 1.8320 0.3674 1.4512
O 2.0770 0.9917 0.2898
O 2.6664 0.5317 2.5191
H -0.8703 -1.6694 -1.5277
H -2.3500 -1.2421 -2.4521
H -0.7857 -1.4119 -3.2982
H -2.4987 1.5966 -0.5494
H -1.6223 0.6365 1.5263
H 0.0332 -0.3192 2.5974
H 0.9230 -1.6255 1.8367
H 1.4734 0.8203 -0.4613
H 3.4038 1.1041 2.2971

19
C[S@](=O)/C=C\OCB(O)O conformer 2, 16.6 kJ/mol
C -0.2980 -1.0825 2.6957
S -1.4820 -1.3998 1.3835
O -0.7214 -2.0877 0.3006
C -1.7801 0.2710 0.8770
C -0.8582 1.0133 0.2517
O 0.4277 0.6491 0.1877
C 1.1299 1.0619 -0.9998
B 0.9744 0.0043 -2.1886
O 0.3530 -1.1694 -2.0444
O 1.5027 0.2933 -3.4177
H 0.5458 -0.5380 2.2827
H -0.7934 -0.5141 3.4803
H 0.0126 -2.0548 3.0706
H -2.7980 0.6195 0.9536
H -1.1150 1.9613 -0.2151
H 0.7884 2.0620 -1.2903
H 2.1747 1.1582 -0.7022
H 0.0135 -1.3979 -1.1578
H 1.9235 1.1501 -3.4676

19
C[S@](=O)/C=C\OCB(O)O conformer 3, 30.0 kJ/mol
C 1.3435 1.2710 1.9298
S -0.1719 0.5344 1.3023
O -1.0650 0.3892 2.4733
C 0.4962 -1.0794 1.0087
C 0.6323 -1.7834 -0.1265
O 0.4631 -1.4553 -1.4140
C 0.1975 -0.0854 -1.7643
B -1.3182 0.3393 -1.5790
O -1.6402 1.6164 -1.9028
O -2.2818 -0.5310 -1.1835
H 2.0865 1.3138 1.1358
H 1.6963 0.6684 2.7643
H 1.0865 2.2717 2.2686
H 0.6971 -1.6045 1.9354
H 0.9493 -2.8159 -0.0525
H 0.8724 0.5725 -1.2110
H 0.4737 -0.0125 -2.8164
H -2.5740 1.7986 -1.7758
H -1.9433 -1.4077 -0.9924

**CC(C)CNC(=O)OCS**

conformer	shape	relative energy (kJ/mol)
1	C1-C2-C4-N5 60°; C2-C4-N5-C6 -98°; C4-N5-C6-O7 -8°; N5-C6-O8-C9 -176°; C6-O8-C9-S10 76°	0.0
2	C1-C2-C4-N5 -62°; C2-C4-N5-C6 -82°; C4-N5-C6-O7 -6°; N5-C6-O8-C9 176°; C6-O8-C9-S10 -77°	0.7
3	C1-C2-C4-N5 62°; C2-C4-N5-C6 -97°; C4-N5-C6-O7 -6°; N5-C6-O8-C9 -175°; C6-O8-C9-S10 76°	0.9
4	C1-C2-C4-N5 62°; C2-C4-N5-C6 -101°; C4-N5-C6-O7 -3°; N5-C6-O8-C9 176°; C6-O8-C9-S10 -77°	1.8
5	C1-C2-C4-N5 63°; C2-C4-N5-C6 -96°; C4-N5-C6-O7 171°; N5-C6-O8-C9 178°; C6-O8-C9-S10 -77°	7.2